Computed isomers of C5H8ClNO2S (gas phase, 298.15 K, machine-learned potential, ±0.009 eV)

isomer	enthalpy above the lowest of these (eV)
C[S@@](=O)[C@@H]1C(=O)N[C@@H]1CCl	0.055
C[S@@](=O)[C@@H]1C(=O)N[C@H]1CCl	0.021
C[S@@](=O)[C@H]1C(=O)N[C@H]1CCl	0.019
C[S@@](=O)[C@H]1C(=O)N[C@@H]1CCl	0.000